## Computed reaction enthalpies from bond strengths (gas phase, 298.15 K, bond dissociation enthalpies in kcal/mol, machine-learned potential, ±0.6 kcal/mol)

CN(C=CCC#N)CC(C)(C)C + F -> CC(C)(C)CF + CNC=CCC#N: ΔH 6.6 kcal/mol
  broken: C-N in CN(C=CCC#N)CC(C)(C)C 69.5, F-H in F 136.3
  formed: C-F in CC(C)(C)CF 114.2, N-H in CNC=CCC#N 85.0

CC(CCCO)C(=O)N=[N+]=[N-] + Cl -> CC(Cl)CCCO + [N-]=[N+]=NC=O: ΔH 11.3 kcal/mol
  broken: C-C in CC(CCCO)C(=O)N=[N+]=[N-] 89.3, Cl-H in Cl 103.0
  formed: C-Cl in CC(Cl)CCCO 86.1, C-H in [N-]=[N+]=NC=O 94.9